**Acidities, computed (isolated molecules, 298.15 K, machine-learned potential, ±0.5 kcal/mol)**

CS(=O)(=O)C(=C=O)CC1CC1:

ion formed	atom	deprotonation enthalpy (kcal/mol)
[CH2-]S(=O)(=O)C(=C=O)CC1CC1	C	360.5

CS(=O)(=O)C(=C=O)CCC#N:

ion formed	atom	deprotonation enthalpy (kcal/mol)
[CH2-]S(=O)(=O)C(=C=O)CCC#N	C	352.0
CS(=O)(=O)C(=C=O)C[CH-]C#N	C	355.0